Computed conformers of O=C(C(=O)C1CCC1)c1ccc(Cl)cc1 (isolated molecules, atoms numbered as in the SMILES, hydrogens last, from a machine-learned potential, ±0.4 kJ/mol):

conformer: shape, energy above the lowest (kJ/mol)
1: O1-C2-C3-O4 140°; C2-C3-C5-C6 -74°; O1-C2-C9-C10 -3°, 0.0
2: O1-C2-C3-O4 -148°; C2-C3-C5-C6 174°; O1-C2-C9-C10 8°, 1.0
3: O1-C2-C3-O4 136°; C2-C3-C5-C6 -176°; O1-C2-C9-C10 -2°, 1.4
4: O1-C2-C3-O4 -147°; C2-C3-C5-C6 174°; O1-C2-C9-C10 8°, 2.8